Reaction enthalpies from bond strengths, calculated (gas phase, 298.15 K, bond dissociation enthalpies in kJ/mol, ±2 kJ/mol)

CP(C)c1nccnn1 + ClCl (chlorine) -> CP(C)c1nncc(Cl)n1 + Cl (hydrogen chloride)
Broken: C-H in CP(C)c1nccnn1 437, Cl-Cl in ClCl (chlorine) 242
Formed: C-Cl in CP(C)c1nncc(Cl)n1 376, H-Cl in Cl (hydrogen chloride) 431
ΔH = 679 - 807 = -128 kJ/mol